**Calculated bond dissociation enthalpy by substituent (gas phase, 298.15 K, ±2 kJ/mol)**

substituent	molecule	product	bond dissociation enthalpy (kJ/mol)
vinyl	C=CCOC(=O)NC[N+](=O)[O-]	C=C[CH]OC(=O)NC[N+](=O)[O-] + [H]	351.3
ethynyl	C#CCOC(=O)NC[N+](=O)[O-]	C#C[CH]OC(=O)NC[N+](=O)[O-] + [H]	367.8
phenyl	O=C(NC[N+](=O)[O-])OCc1ccccc1	O=C(NC[N+](=O)[O-])O[CH]c1ccccc1 + [H]	370.7
formyl	O=CCOC(=O)NC[N+](=O)[O-]	O=C[CH]OC(=O)NC[N+](=O)[O-] + [H]	379.2
acetyl	CC(=O)COC(=O)NC[N+](=O)[O-]	CC(=O)[CH]OC(=O)NC[N+](=O)[O-] + [H]	380.4
cyano	N#CCOC(=O)NC[N+](=O)[O-]	N#C[CH]OC(=O)NC[N+](=O)[O-] + [H]	381.1
carboxy	O=C(O)COC(=O)NC[N+](=O)[O-]	O=C(O)[CH]OC(=O)NC[N+](=O)[O-] + [H]	391.0
methoxycarbonyl	COC(=O)COC(=O)NC[N+](=O)[O-]	COC(=O)[CH]OC(=O)NC[N+](=O)[O-] + [H]	392.3
methylthio	CSCOC(=O)NC[N+](=O)[O-]	CS[CH]OC(=O)NC[N+](=O)[O-] + [H]	396.8
carbamoyl	NC(=O)COC(=O)NC[N+](=O)[O-]	NC(=O)[CH]OC(=O)NC[N+](=O)[O-] + [H]	401.5
dimethylamino	CN(C)COC(=O)NC[N+](=O)[O-]	CN(C)[CH]OC(=O)NC[N+](=O)[O-] + [H]	407.2
cyclopropyl	O=C(NC[N+](=O)[O-])OCC1CC1	O=C(NC[N+](=O)[O-])O[CH]C1CC1 + [H]	407.7
chloro	O=C(NC[N+](=O)[O-])OCCl	O=C(NC[N+](=O)[O-])O[CH]Cl + [H]	408.9
amino	NCOC(=O)NC[N+](=O)[O-]	N[CH]OC(=O)NC[N+](=O)[O-] + [H]	409.2
mercapto	O=C(NC[N+](=O)[O-])OCS	O=C(NC[N+](=O)[O-])O[CH]S + [H]	409.6
methyl	CCOC(=O)NC[N+](=O)[O-]	C[CH]OC(=O)NC[N+](=O)[O-] + [H]	412.5
ethyl	CCCOC(=O)NC[N+](=O)[O-]	CC[CH]OC(=O)NC[N+](=O)[O-] + [H]	413.4
hydroxy	O=C(NC[N+](=O)[O-])OCO	O=C(NC[N+](=O)[O-])O[CH]O + [H]	413.5
aminomethyl	NCCOC(=O)NC[N+](=O)[O-]	NC[CH]OC(=O)NC[N+](=O)[O-] + [H]	414.6
isopropyl	CC(C)COC(=O)NC[N+](=O)[O-]	CC(C)[CH]OC(=O)NC[N+](=O)[O-] + [H]	415.2
methoxy	COCOC(=O)NC[N+](=O)[O-]	CO[CH]OC(=O)NC[N+](=O)[O-] + [H]	415.8
benzyl	O=C(NC[N+](=O)[O-])OCCc1ccccc1	O=C(NC[N+](=O)[O-])O[CH]Cc1ccccc1 + [H]	416.7
tert-butyl	CC(C)(C)COC(=O)NC[N+](=O)[O-]	CC(C)(C)[CH]OC(=O)NC[N+](=O)[O-] + [H]	417.3
H	COC(=O)NC[N+](=O)[O-]	[CH2]OC(=O)NC[N+](=O)[O-] + [H]	418.9
bromo	O=C(NC[N+](=O)[O-])OCBr	O=C(NC[N+](=O)[O-])O[CH]Br + [H]	419.2
hydroxymethyl	O=C(NC[N+](=O)[O-])OCCO	O=C(NC[N+](=O)[O-])O[CH]CO + [H]	419.4
trifluoromethyl	O=C(NC[N+](=O)[O-])OCC(F)(F)F	O=C(NC[N+](=O)[O-])O[CH]C(F)(F)F + [H]	420.9
nitro	O=C(NC[N+](=O)[O-])OC[N+](=O)[O-]	O=C(NC[N+](=O)[O-])O[CH][N+](=O)[O-] + [H]	421.7
methylsulfonyl	CS(=O)(=O)COC(=O)NC[N+](=O)[O-]	CS(=O)(=O)[CH]OC(=O)NC[N+](=O)[O-] + [H]	422.2
acetamido	CC(=O)NCOC(=O)NC[N+](=O)[O-]	CC(=O)N[CH]OC(=O)NC[N+](=O)[O-] + [H]	422.6
acetoxy	CC(=O)OCOC(=O)NC[N+](=O)[O-]	CC(=O)O[CH]OC(=O)NC[N+](=O)[O-] + [H]	427.4
fluoro	O=C(NC[N+](=O)[O-])OCF	O=C(NC[N+](=O)[O-])O[CH]F + [H]	429.3